**Reaction enthalpies from bond strengths (calculated, isolated molecules, 298.15 K, bond dissociation enthalpies in kJ/mol, ±2 kJ/mol)**

O=C(O)c1ccncc1C(=O)O + O (water) -> O=C(O)O + O=C(O)c1cccnc1 (3-carboxypyridine)
Broken: C-C in O=C(O)c1ccncc1C(=O)O 418, O-H in O (water) 496
Formed: C-O in O=C(O)O 465, C-H in O=C(O)c1cccnc1 (3-carboxypyridine) 475
ΔH = 914 - 940 = -26 kJ/mol

O=C(O)c1ccncc1CO + [H][H] (hydrogen) -> O=CO (formic acid) + OCc1cccnc1 (3-hydroxymethylpyridine)
Broken: C-C in O=C(O)c1ccncc1CO 443, H-H in [H][H] (hydrogen) 435
Formed: C-H in O=CO (formic acid) 412, C-H in OCc1cccnc1 (3-hydroxymethylpyridine) 471
ΔH = 878 - 883 = -5 kJ/mol